Calculated effects of one substituent (isolated molecules, 298.15 K, ±0.5 kcal/mol)

**Bond dissociation enthalpy**

substituent: molecule, product, bond dissociation enthalpy (kcal/mol)
- carbamoyl: CC(C)(C)c1ccc(C(N)=O)[nH]1, CC(C)(C)c1c[c]c(C(N)=O)[nH]1 + [H], 118.5
- tert-butyl: CC(C)(C)c1ccc(C(C)(C)C)[nH]1, CC(C)(C)c1[c]cc(C(C)(C)C)[nH]1 + [H], 118.7
- phenyl: CC(C)(C)c1ccc(-c2ccccc2)[nH]1, CC(C)(C)c1c[c]c(-c2ccccc2)[nH]1 + [H], 118.9
- ethyl: CCc1ccc(C(C)(C)C)[nH]1, CCc1[c]cc(C(C)(C)C)[nH]1 + [H], 119.0
- mercapto: CC(C)(C)c1ccc(S)[nH]1, CC(C)(C)c1c[c]c(S)[nH]1 + [H], 119.0
- acetyl: CC(=O)c1ccc(C(C)(C)C)[nH]1, CC(=O)c1[c]cc(C(C)(C)C)[nH]1 + [H], 119.0
- isopropyl: CC(C)c1ccc(C(C)(C)C)[nH]1, CC(C)c1[c]cc(C(C)(C)C)[nH]1 + [H], 119.0
- aminomethyl: CC(C)(C)c1ccc(CN)[nH]1, CC(C)(C)c1c[c]c(CN)[nH]1 + [H], 119.1
- benzyl: CC(C)(C)c1ccc(Cc2ccccc2)[nH]1, CC(C)(C)c1c[c]c(Cc2ccccc2)[nH]1 + [H], 119.1
- cyclopropyl: CC(C)(C)c1ccc(C2CC2)[nH]1, CC(C)(C)c1c[c]c(C2CC2)[nH]1 + [H], 119.1
- methyl: Cc1ccc(C(C)(C)C)[nH]1, Cc1[c]cc(C(C)(C)C)[nH]1 + [H], 119.1
- hydroxymethyl: CC(C)(C)c1ccc(CO)[nH]1, CC(C)(C)c1c[c]c(CO)[nH]1 + [H], 119.1
- H: CC(C)(C)c1ccc[nH]1, CC(C)(C)c1c[c]c[nH]1 + [H], 119.2
- amino: CC(C)(C)c1ccc(N)[nH]1, CC(C)(C)c1c[c]c(N)[nH]1 + [H], 119.2
- dimethylamino: CN(C)c1ccc(C(C)(C)C)[nH]1, CN(C)c1[c]cc(C(C)(C)C)[nH]1 + [H], 119.3
- vinyl: C=Cc1ccc(C(C)(C)C)[nH]1, C=Cc1[c]cc(C(C)(C)C)[nH]1 + [H], 119.3
- formyl: CC(C)(C)c1ccc(C=O)[nH]1, CC(C)(C)c1c[c]c(C=O)[nH]1 + [H], 119.5
- methylthio: CSc1ccc(C(C)(C)C)[nH]1, CSc1[c]cc(C(C)(C)C)[nH]1 + [H], 119.6
- acetamido: CC(=O)Nc1ccc(C(C)(C)C)[nH]1, CC(=O)Nc1[c]cc(C(C)(C)C)[nH]1 + [H], 119.8
- ethynyl: C#Cc1ccc(C(C)(C)C)[nH]1, C#Cc1[c]cc(C(C)(C)C)[nH]1 + [H], 119.9
- methoxycarbonyl: COC(=O)c1ccc(C(C)(C)C)[nH]1, COC(=O)c1[c]cc(C(C)(C)C)[nH]1 + [H], 119.9
- methoxy: COc1ccc(C(C)(C)C)[nH]1, COc1[c]cc(C(C)(C)C)[nH]1 + [H], 120.0
- carboxy: CC(C)(C)c1ccc(C(=O)O)[nH]1, CC(C)(C)c1c[c]c(C(=O)O)[nH]1 + [H], 120.0
- hydroxy: CC(C)(C)c1ccc(O)[nH]1, CC(C)(C)c1c[c]c(O)[nH]1 + [H], 120.1
- trifluoromethyl: CC(C)(C)c1ccc(C(F)(F)F)[nH]1, CC(C)(C)c1c[c]c(C(F)(F)F)[nH]1 + [H], 120.1
- cyano: CC(C)(C)c1ccc(C#N)[nH]1, CC(C)(C)c1c[c]c(C#N)[nH]1 + [H], 120.3
- methylsulfonyl: CC(C)(C)c1ccc(S(C)(=O)=O)[nH]1, CC(C)(C)c1c[c]c(S(C)(=O)=O)[nH]1 + [H], 120.4
- bromo: CC(C)(C)c1ccc(Br)[nH]1, CC(C)(C)c1c[c]c(Br)[nH]1 + [H], 120.4
- chloro: CC(C)(C)c1ccc(Cl)[nH]1, CC(C)(C)c1c[c]c(Cl)[nH]1 + [H], 120.5
- acetoxy: CC(=O)Oc1ccc(C(C)(C)C)[nH]1, CC(=O)Oc1[c]cc(C(C)(C)C)[nH]1 + [H], 120.6
- fluoro: CC(C)(C)c1ccc(F)[nH]1, CC(C)(C)c1c[c]c(F)[nH]1 + [H], 121.1
- nitro: CC(C)(C)c1ccc([N+](=O)[O-])[nH]1, CC(C)(C)c1c[c]c([N+](=O)[O-])[nH]1 + [H], 121.4

**Deprotonation enthalpy**

substituent: molecule, product, deprotonation enthalpy (kcal/mol)
- nitro: NCC(O)C(=O)OC[N+](=O)[O-], NC[C-](O)C(=O)OC[N+](=O)[O-], 352.6
- bromo: NCC(O)C(=O)OCBr, NC[C-](O)C(=O)OCBr, 352.6
- methylsulfonyl: CS(=O)(=O)COC(=O)C(O)CN, CS(=O)(=O)COC(=O)[C-](O)CN, 353.7
- acetamido: CC(=O)NCOC(=O)C(O)CN, CC(=O)NCOC(=O)[C-](O)CN, 355.9
- fluoro: NCC(O)C(=O)OCF, NC[C-](O)C(=O)OCF, 357.7
- trifluoromethyl: NCC(O)C(=O)OCC(F)(F)F, NC[C-](O)C(=O)OCC(F)(F)F, 358.0
- cyano: N#CCOC(=O)C(O)CN, N#CCOC(=O)[C-](O)CN, 358.3
- hydroxy: NCC(O)C(=O)OCO, NC[C-](O)C(=O)OCO, 358.6
- methylthio: CSCOC(=O)C(O)CN, CSCOC(=O)[C-](O)CN, 359.0
- chloro: NCC(O)C(=O)OCCl, NC[C-](O)C(=O)OCCl, 359.0
- acetoxy: CC(=O)OCOC(=O)C(O)CN, CC(=O)OCOC(=O)[C-](O)CN, 359.3
- carbamoyl: NCC(O)C(=O)OCC(N)=O, NC[C-](O)C(=O)OCC(N)=O, 359.6
- acetyl: CC(=O)COC(=O)C(O)CN, CC(=O)COC(=O)[C-](O)CN, 359.7
- hydroxymethyl: NCC(O)C(=O)OCCO, NC[C-](O)C(=O)OCCO, 359.7
- formyl: NCC(O)C(=O)OCC=O, NC[C-](O)C(=O)OCC=O, 360.2
- methoxycarbonyl: COC(=O)COC(=O)C(O)CN, COC(=O)COC(=O)[C-](O)CN, 361.9
- methoxy: COCOC(=O)C(O)CN, COCOC(=O)[C-](O)CN, 362.7
- mercapto: NCC(O)C(=O)OCS, NC[C-](O)C(=O)OCS, 363.1
- carboxy: NCC(O)C(=O)OCC(=O)O, NC[C-](O)C(=O)OCC(=O)O, 363.5
- ethynyl: C#CCOC(=O)C(O)CN, C#CCOC(=O)[C-](O)CN, 363.5
- phenyl: NCC(O)C(=O)OCc1ccccc1, NC[C-](O)C(=O)OCc1ccccc1, 363.8
- amino: NCOC(=O)C(O)CN, NCOC(=O)[C-](O)CN, 364.2
- aminomethyl: NCCOC(=O)C(O)CN, NCCOC(=O)[C-](O)CN, 364.3
- benzyl: NCC(O)C(=O)OCCc1ccccc1, NC[C-](O)C(=O)OCCc1ccccc1, 365.0
- dimethylamino: CN(C)COC(=O)C(O)CN, CN(C)COC(=O)[C-](O)CN, 365.1
- cyclopropyl: NCC(O)C(=O)OCC1CC1, NC[C-](O)C(=O)OCC1CC1, 366.0
- isopropyl: CC(C)COC(=O)C(O)CN, CC(C)COC(=O)[C-](O)CN, 366.2
- vinyl: C=CCOC(=O)C(O)CN, C=CCOC(=O)[C-](O)CN, 366.3
- tert-butyl: CC(C)(C)COC(=O)C(O)CN, CC(C)(C)COC(=O)[C-](O)CN, 367.1
- ethyl: CCCOC(=O)C(O)CN, CCCOC(=O)[C-](O)CN, 367.4
- methyl: CCOC(=O)C(O)CN, CCOC(=O)[C-](O)CN, 367.9
- H: COC(=O)C(O)CN, COC(=O)[C-](O)CN, 368.6

substituent: molecule, product, deprotonation enthalpy (kcal/mol)
- nitro: O=C(NCCO)NC[N+](=O)[O-], O=C(N[CH-][N+](=O)[O-])NCCO, 339.4
- formyl: O=CCNC(=O)NCCO, O=C[CH-]NC(=O)NCCO, 340.2
- carboxy: O=C(O)CNC(=O)NCCO, O=C(O)[CH-]NC(=O)NCCO, 348.0
- cyano: N#CCNC(=O)NCCO, N#C[CH-]NC(=O)NCCO, 348.9
- methoxycarbonyl: COC(=O)CNC(=O)NCCO, COC(=O)[CH-]NC(=O)NCCO, 349.0
- acetyl: CC(=O)CNC(=O)NCCO, CC(=O)[CH-]NC(=O)NCCO, 350.5
- methylsulfonyl: CS(=O)(=O)CNC(=O)NCCO, CS(=O)(=O)[CH-]NC(=O)NCCO, 351.9
- carbamoyl: NC(=O)CNC(=O)NCCO, NC(=O)[CH-]NC(=O)NCCO, 354.5